Computed positions (Å), displacements from the relaxed shape (Å), forces (kcal/mol/Å, ±0.2) and work on the way back, half of force times distance (kcal/mol), distorted molecules. Atoms in the order of the SMILES, hydrogens last

NC(=S)C[SiH3]

atom	x (Å)	y (Å)	z (Å)	dx (Å)	dy (Å)	dz (Å)	Fx (kcal/mol/Å)	Fy (kcal/mol/Å)	Fz (kcal/mol/Å)	work (kcal/mol)
N1	-1.076	-0.893	-1.301	-0.017	0.034	0.054	28.6	-29.9	-56.3	2.3
C2	0.088	-0.990	-0.590	0.012	-0.055	0.048	1.8	13.9	-47.8	1.5
S3	1.568	-1.463	-1.200	0.057	-0.016	0.068	-19.8	-4.9	-1.9	0.6
C4	0.038	-0.337	0.688	0.082	0.045	-0.059	-55.3	-7.2	99.1	5.4
Si5	0.668	1.440	0.808	0.036	0.060	0.006	-6.3	-17.5	-23.6	0.7
H6	-1.067	-1.190	-2.332	-0.040	0.036	-0.020	-0.9	14.2	57.4	0.3
H7	-1.938	-0.591	-0.891	-0.011	0.019	0.074	-0.1	1.1	3.4	-0.1
H8	-1.089	-0.328	1.124	-0.009	0.054	0.029	50.8	1.4	-22.2	0.5
H9	0.594	-0.931	1.479	0.043	0.056	0.050	-9.7	15.4	-23.0	0.4
H10	2.090	1.356	0.639	-0.003	-0.020	0.001	17.5	4.2	-2.1	0.1
H11	0.349	1.990	2.095	0.074	0.013	-0.010	-6.4	6.2	15.8	0.3
H12	0.044	2.209	-0.284	0.045	0.047	-0.007	-0.2	3.0	1.2	-0.1

Sum of the work: 11.8 kcal/mol. Energy above the relaxed shape: 12.4 kcal/mol

CN(C)/C=C/[C@H](C=O)CO

atom	x (Å)	y (Å)	z (Å)	dx (Å)	dy (Å)	dz (Å)	Fx (kcal/mol/Å)	Fy (kcal/mol/Å)	Fz (kcal/mol/Å)	work (kcal/mol)
C1	1.252	-2.385	-0.116	0.031	0.012	-0.045	-25.4	-16.2	25.5	1.1
N2	1.536	-1.198	-0.892	0.010	0.030	-0.030	-16.9	-35.7	51.5	1.4
C3	1.859	-1.517	-2.222	0.024	-0.009	0.030	-70.3	44.3	-50.5	1.8
C4	0.699	-0.136	-0.621	-0.065	-0.034	0.013	53.0	-13.9	-38.7	1.7
C5	-0.179	-0.003	0.352	-0.047	-0.093	0.002	9.0	79.4	-7.7	3.9
C6	-0.710	1.400	0.623	0.103	-0.010	0.055	-86.2	-1.2	-78.3	6.6
C7	-0.281	2.013	1.871	-0.022	-0.006	0.035	32.5	6.9	28.1	-0.1
O8	-0.876	2.286	2.893	0.038	0.038	0.064	-17.1	-5.5	-13.2	0.9
C9	-2.290	1.265	0.595	0.039	-0.008	-0.045	-2.9	2.9	51.4	1.2
O10	-2.938	2.511	0.839	0.038	0.002	-0.022	10.7	11.9	33.8	0.2
H11	1.937	-3.193	-0.389	-0.011	-0.019	-0.096	3.5	7.0	7.1	0.4
H12	0.216	-2.824	-0.308	0.002	-0.040	-0.033	21.0	16.3	0.9	0.3
H13	1.279	-2.160	0.995	-0.009	-0.007	0.008	5.8	-7.2	-30.3	0.1
H14	2.130	-0.596	-2.735	0.005	-0.010	0.016	3.5	1.4	-3.4	0.0
H15	0.949	-1.909	-2.806	-0.035	0.033	-0.018	26.4	3.5	15.7	0.5
H16	2.644	-2.169	-2.292	-0.026	0.036	0.012	42.7	-39.4	-0.5	1.3
H17	1.033	0.623	-1.309	0.070	-0.081	0.024	-18.5	21.4	2.2	1.5
H18	-0.369	-0.696	1.079	-0.002	0.005	0.028	-11.9	-42.2	33.1	-0.4
H19	-0.486	2.157	-0.278	0.059	0.066	-0.032	0.1	-37.3	45.7	2.0
H20	0.780	2.202	1.848	-0.045	-0.020	0.027	22.9	6.5	2.2	0.6
H21	-2.629	0.521	1.401	-0.042	-0.028	-0.018	15.5	17.7	-22.3	0.4
H22	-2.722	0.920	-0.325	-0.025	0.032	-0.015	9.7	-5.2	-14.0	0.1
H23	-2.722	2.796	1.774	0.021	0.021	0.019	-6.9	-15.5	-38.3	0.6

Sum of the work: 26.0 kcal/mol. Energy above the relaxed shape: 26.2 kcal/mol

C#CCC1=CCC[C@H]1CC(C)=O

atom	x (Å)	y (Å)	z (Å)	dx (Å)	dy (Å)	dz (Å)	Fx (kcal/mol/Å)	Fy (kcal/mol/Å)	Fz (kcal/mol/Å)	work (kcal/mol)
C1	-1.748	1.818	-1.779	-0.035	0.035	0.123	12.7	-21.7	36.4	-1.6
C2	-1.332	1.608	-0.624	0.042	-0.114	0.122	-51.8	39.8	-165.0	13.4
C3	-0.947	1.678	0.669	0.032	0.028	0.005	39.7	-25.4	128.7	-0.6
C4	-0.601	0.122	1.084	0.134	-0.123	-0.056	-84.7	158.1	-31.5	14.5
C5	-1.400	-0.462	1.908	0.094	-0.062	-0.121	-167.2	152.2	65.5	16.5
C6	-0.932	-1.626	2.296	0.005	0.125	-0.085	8.8	-239.5	146.8	21.2
C7	0.132	-1.978	1.288	0.047	0.005	0.031	-51.5	-41.3	-58.5	2.2
C8	0.540	-0.612	0.778	0.061	-0.031	0.016	124.0	1.4	-27.9	-3.5
C9	1.078	-0.669	-0.698	0.210	-0.087	0.012	-259.4	235.1	32.0	37.3
C10	1.663	0.576	-1.253	0.090	-0.094	-0.067	14.0	69.6	168.6	8.3
C11	1.764	0.819	-2.587	-0.016	0.033	0.086	-28.5	88.2	-137.4	4.2
O12	2.000	1.480	-0.454	0.029	-0.039	-0.038	-6.4	-25.1	-15.0	-0.7
H13	-2.151	1.809	-2.798	-0.127	-0.039	0.117	10.5	0.6	25.3	-0.8
H14	0.066	2.175	0.851	0.141	-0.071	0.051	-35.1	-2.1	-10.6	2.7
H15	-1.836	2.201	1.333	-0.065	0.103	0.068	55.6	-37.7	-30.0	4.8
H16	-2.491	0.090	2.562	-0.111	0.072	0.072	83.3	-36.8	-55.7	8.0
H17	-1.826	-2.492	2.468	-0.131	0.040	0.043	54.0	45.2	-17.1	3.0
H18	-0.425	-1.757	3.526	0.029	-0.038	0.165	-28.6	22.2	-75.0	7.0
H19	-0.395	-2.679	0.363	0.011	-0.165	-0.075	32.8	50.6	53.1	6.0
H20	0.841	-2.595	1.716	-0.105	-0.022	0.146	41.9	-24.5	12.9	1.0
H21	1.358	0.002	1.366	0.023	0.202	0.039	-18.6	-40.6	-14.5	4.6
H22	0.088	-0.645	-1.315	0.090	0.116	0.030	37.5	-29.2	13.5	-0.2
H23	1.653	-1.323	-0.827	0.095	0.088	0.074	180.5	-238.9	-48.3	3.7
H24	0.664	1.032	-3.007	-0.144	0.149	0.149	51.6	-16.7	17.7	3.6
H25	2.135	-0.065	-3.013	-0.115	0.052	0.049	12.7	-23.0	-35.1	2.2
H26	2.372	1.819	-2.876	-0.019	0.165	0.022	-27.7	-60.6	20.6	4.5

Sum of the work: 161.3 kcal/mol. Energy above the relaxed shape: 163.2 kcal/mol

CP(C)/C=C/C=N\[N+](=O)[O-]

atom	x (Å)	y (Å)	z (Å)	dx (Å)	dy (Å)	dz (Å)	Fx (kcal/mol/Å)	Fy (kcal/mol/Å)	Fz (kcal/mol/Å)	work (kcal/mol)
C1	-0.097	2.864	-0.740	0.041	-0.020	-0.001	-38.5	30.0	-5.8	1.1
P2	-0.621	1.807	0.632	-0.016	0.022	-0.026	20.8	-6.8	14.9	0.4
C3	-1.997	0.890	-0.077	-0.003	0.033	0.011	-3.6	-17.7	-21.3	0.4
C4	0.748	0.603	0.516	0.014	0.018	-0.015	-14.3	0.9	8.5	0.2
C5	0.634	-0.734	0.439	0.025	0.016	0.007	-32.1	7.7	-8.9	0.4
C6	1.754	-1.570	0.415	-0.028	0.032	-0.042	60.0	-87.0	13.0	2.5
N7	1.869	-2.920	0.337	0.034	-0.039	-0.030	-24.9	80.3	1.8	2.0
N8	0.557	-3.476	0.200	0.017	0.002	-0.028	-10.9	-27.1	18.2	0.4
O9	0.168	-3.696	-0.924	-0.008	0.005	-0.017	-0.4	5.2	-5.1	-0.1
O10	-0.015	-3.805	1.240	0.022	-0.042	-0.016	11.8	11.8	-15.9	0.0
H11	-0.034	2.359	-1.688	0.012	0.019	-0.009	4.0	-6.9	-7.6	0.0
H12	0.821	3.367	-0.501	0.014	-0.009	0.013	10.2	4.0	1.9	-0.1
H13	-0.899	3.656	-0.840	0.001	0.000	0.003	21.2	-16.3	1.3	0.0
H14	-2.829	1.541	-0.298	-0.012	-0.011	-0.046	-4.5	9.3	2.8	0.1
H15	-1.745	0.392	-1.024	-0.026	-0.005	0.014	2.5	2.5	4.6	0.0
H16	-2.363	0.124	0.596	-0.017	0.035	-0.002	0.2	-1.3	6.4	0.0
H17	1.743	0.981	0.666	0.009	-0.017	0.032	8.5	9.5	-2.0	0.1
H18	-0.333	-1.191	0.339	0.030	0.026	0.002	-7.7	-2.8	-1.0	0.2
H19	2.738	-1.145	0.595	-0.012	-0.021	0.033	-2.1	5.0	-5.8	0.1

Sum of the work: 7.7 kcal/mol. Energy above the relaxed shape: 8.0 kcal/mol

CN(/C=C/c1ccccc1)CS

atom	x (Å)	y (Å)	z (Å)	dx (Å)	dy (Å)	dz (Å)	Fx (kcal/mol/Å)	Fy (kcal/mol/Å)	Fz (kcal/mol/Å)	work (kcal/mol)
C1	2.063	0.657	2.311	0.036	0.032	-0.016	-5.3	-61.4	-23.4	0.9
N2	0.633	0.554	2.234	0.053	-0.051	-0.069	-26.9	54.4	74.9	4.7
C3	-0.040	0.159	1.121	-0.007	-0.047	-0.007	0.7	22.9	12.1	0.6
C4	0.515	-0.184	-0.010	-0.062	0.077	-0.034	103.8	-34.8	-48.1	3.7
C5	-0.142	-0.745	-1.200	-0.008	0.020	-0.047	-14.3	-4.4	41.7	1.0
C6	0.569	-0.848	-2.381	0.028	-0.011	-0.004	13.9	8.8	-11.4	-0.2
C7	-0.123	-1.260	-3.514	-0.025	0.030	0.011	32.3	-3.4	-31.0	0.6
C8	-1.444	-1.653	-3.461	-0.015	0.033	0.013	26.6	-18.8	-70.2	1.0
C9	-2.041	-1.696	-2.272	0.069	-0.064	-0.010	-96.6	-4.5	33.5	3.4
C10	-1.477	-1.243	-1.124	-0.009	-0.056	-0.010	19.5	23.4	44.6	1.0
C11	-0.012	1.647	3.032	0.057	-0.023	0.024	-86.1	-24.9	-134.0	3.8
S12	0.282	3.393	2.340	0.084	0.032	0.005	-20.6	-29.5	-16.6	1.4
H13	2.394	-0.400	2.113	-0.010	-0.033	0.026	9.4	26.5	0.2	0.5
H14	2.378	0.927	3.289	0.021	0.034	-0.039	0.7	5.2	19.6	0.3
H15	2.455	1.354	1.607	0.013	0.007	-0.010	11.5	10.2	-16.0	-0.2
H16	-1.092	0.260	1.162	0.023	-0.016	-0.002	-22.7	-0.7	8.8	0.3
H17	1.742	-0.228	-0.040	0.084	0.029	-0.006	-74.4	6.3	-1.4	3.0
H18	1.656	-0.561	-2.406	0.080	-0.036	0.020	-30.9	-6.2	-1.8	1.1
H19	0.401	-1.323	-4.481	-0.046	0.011	-0.022	-5.1	2.6	13.3	0.0
H20	-1.931	-2.064	-4.371	-0.003	-0.022	-0.007	7.9	13.5	18.5	0.2
H21	-3.124	-1.940	-2.259	0.016	0.016	-0.053	19.6	-5.0	4.0	0.0
H22	-2.067	-1.223	-0.142	-0.063	-0.033	0.033	24.6	-1.6	-37.6	1.4
H23	-1.176	1.427	3.061	-0.038	-0.050	0.021	55.0	13.9	-3.3	1.4
H24	0.311	1.709	3.956	0.002	-0.012	-0.071	43.7	-1.2	103.3	3.6
H25	-0.410	3.106	1.173	0.038	-0.043	-0.010	13.9	8.8	20.3	0.0

Sum of the work: 33.4 kcal/mol. Energy above the relaxed shape: 34.2 kcal/mol